**Conformers, computed (isolated molecules, atoms numbered as in the SMILES, hydrogens last, machine-learned potential, ±0.4 kJ/mol)**

**c1cc2c([nH]1)CC[C@@H]1CCC[C@H]1S2**

| conformer | shape | energy above the lowest (kJ/mol) |
| --- | --- | --- |
| 1 | differs in other angles | 0.0 |
| 2 | differs in other angles | 0.1 |
| 3 | differs in other angles | 14.8 |
| 4 | differs in other angles | 16.3 |

**C[Si](C)(C)C[C@@H](N)c1ccc(F)cc1**

| conformer | shape | energy above the lowest (kJ/mol) |
| --- | --- | --- |
| 1 | C1-Si2-C5-C6 -166°; Si2-C5-C6-N7 -178°; C5-C6-N7-H27 -57°; C5-C6-C8-C9 112° | 0.0 |
| 2 | C1-Si2-C5-C6 170°; Si2-C5-C6-N7 -68°; C5-C6-N7-H27 -54°; C5-C6-C8-C9 72° | 5.5 |
| 3 | C1-Si2-C5-C6 -174°; Si2-C5-C6-N7 76°; C5-C6-N7-H27 -59°; C5-C6-C8-C9 102° | 6.6 |
| 4 | C1-Si2-C5-C6 42°; Si2-C5-C6-N7 66°; C5-C6-N7-H27 -60°; C5-C6-C8-C9 103° | 6.8 |
| 5 | C1-Si2-C5-C6 76°; Si2-C5-C6-N7 176°; C5-C6-N7-H27 68°; C5-C6-C8-C9 -59° | 8.1 |

**O=C(O)C(=O)[C@@H]1CCC[C@@]1(F)C#Cc1ccns1**

| conformer | shape | energy above the lowest (kJ/mol) |
| --- | --- | --- |
| 1 | O1-C2-O3-H19 178°; O1-C2-C4-O5 -172°; C2-C4-C6-C7 -168°; hydrogen bond O3-H···O5 2.03 Å | 0.0 |
| 2 | O1-C2-O3-H19 177°; O1-C2-C4-O5 -171°; C2-C4-C6-C7 -165°; hydrogen bond O3-H···O5 2.03 Å | 1.5 |
| 3 | O1-C2-O3-H19 178°; O1-C2-C4-O5 -173°; C2-C4-C6-C7 -168°; hydrogen bond O3-H···O5 2.04 Å | 3.6 |
| 4 | O1-C2-O3-H19 -179°; O1-C2-C4-O5 176°; C2-C4-C6-C7 -65°; hydrogen bond O3-H···O5 2.01 Å | 8.4 |

**CC(C)CC(=O)C(=O)CC=O**

| conformer | shape | energy above the lowest (kJ/mol) |
| --- | --- | --- |
| 1 | C1-C2-C4-C5 170°; C2-C4-C5-O6 104°; C4-C5-C7-O8 -19°; C5-C7-C9-C10 -68°; C7-C9-C10-O11 -7° | 0.0 |
| 2 | C1-C2-C4-C5 -167°; C2-C4-C5-O6 9°; C4-C5-C7-O8 26°; C5-C7-C9-C10 67°; C7-C9-C10-O11 2° | 1.2 |
| 3 | C1-C2-C4-C5 -168°; C2-C4-C5-O6 12°; C4-C5-C7-O8 -23°; C5-C7-C9-C10 -65°; C7-C9-C10-O11 -2° | 1.3 |
| 4 | C1-C2-C4-C5 -65°; C2-C4-C5-O6 95°; C4-C5-C7-O8 13°; C5-C7-C9-C10 70°; C7-C9-C10-O11 5° | 4.4 |
| 5 | C1-C2-C4-C5 -167°; C2-C4-C5-O6 7°; C4-C5-C7-O8 3°; C5-C7-C9-C10 66°; C7-C9-C10-O11 107° | 7.2 |

**COc1ncnc(SC)c1N(C#N)S(=O)(=O)c1nc(N(C)C)no1**

| conformer | shape | energy above the lowest (kJ/mol) |
| --- | --- | --- |
| 1 | C1-O2-C3-N4 -1°; N6-C7-S8-C9 -1°; C7-C10-N11-C12 -110°; C10-N11-S14-O15 -168°; N11-S14-C17-N18 80° | 0.0 |
| 2 | C1-O2-C3-N4 2°; N6-C7-S8-C9 2°; C7-C10-N11-C12 111°; C10-N11-S14-O15 176°; N11-S14-C17-N18 97° | 0.4 |
| 3 | C1-O2-C3-N4 0°; N6-C7-S8-C9 2°; C7-C10-N11-C12 112°; C10-N11-S14-O15 43°; N11-S14-C17-N18 94° | 0.4 |

**O=C(N[C@@H]1CCCCS1)N[C@@]12CCCOCN[C@H]1CCC2**

| conformer | shape | energy above the lowest (kJ/mol) |
| --- | --- | --- |
| 1 | O1-C2-N3-C4 18°; C2-N3-C4-C5 -150°; O1-C2-N10-C11 12°; C2-N10-C11-C12 54°; N3 on C4 equatorial; hydrogen bond N10-H···N17 2.18 Å | 0.0 |
| 2 | O1-C2-N3-C4 -174°; C2-N3-C4-C5 -164°; O1-C2-N10-C11 7°; C2-N10-C11-C12 59°; N3 on C4 equatorial; hydrogen bond N10-H···N17 2.24 Å | 2.6 |
| 3 | O1-C2-N3-C4 -173°; C2-N3-C4-C5 -168°; O1-C2-N10-C11 2°; C2-N10-C11-C12 55°; N3 on C4 axial; hydrogen bond N10-H···N17 2.13 Å | 3.0 |
| 4 | O1-C2-N3-C4 -169°; C2-N3-C4-C5 -82°; O1-C2-N10-C11 -8°; C2-N10-C11-C12 62°; N3 on C4 axial; hydrogen bond N10-H···N17 2.13 Å | 13.2 |
| 5 | O1-C2-N3-C4 151°; C2-N3-C4-C5 -159°; O1-C2-N10-C11 8°; C2-N10-C11-C12 51°; N3 on C4 axial | 21.0 |